Calculated geometry (gas phase, Å, at the energy minimum)

18
C7H6N2O2S
H -1.11 -1.21 3.57
C -0.97 -0.52 2.73
H -0.37 0.34 3.03
C 0.70 1.59 -1.70
N 0.62 0.96 0.61
O 1.21 -1.77 2.06
H 0.92 2.34 -2.44
H 1.22 2.82 -0.02
C 0.87 1.86 -0.35
C 0.23 0.33 -2.08
C 0.18 -0.23 0.22
H -1.93 -0.22 2.32
C 0.03 0.02 -3.46
N -0.13 -0.23 -4.58
H -0.43 -1.60 -1.32
S -0.07 -1.43 1.52
O -0.92 -2.45 0.98
C -0.05 -0.61 -1.09

Structure: CS(=O)(=O)c1cc(C#N)ccn1

43
C15H22N2O4
H 3.65 0.54 1.68
H 3.96 0.73 -0.05
H 1.73 -2.01 -1.23
H -0.69 1.64 2.33
H 2.41 1.22 0.62
C -2.36 -1.48 -3.47
C 2.67 -0.92 0.42
C 2.15 -1.02 -1.02
C 1.22 -2.69 1.31
H 0.71 -2.98 2.22
C 3.20 0.47 0.69
H -0.93 -1.05 -1.81
C -3.74 2.94 -0.71
H 1.60 0.69 4.87
H 3.50 -1.63 0.51
H 2.98 -0.86 -1.71
N 1.73 -1.34 1.47
H -4.58 2.29 -0.97
H 2.54 1.47 3.60
H 2.07 -3.37 1.16
H 1.39 -0.27 -1.22
C -0.28 -0.05 0.76
H -3.37 3.36 -1.65
O 0.04 1.66 2.97
C 0.68 -0.43 1.79
H -1.59 0.29 -4.51
H 0.53 -2.81 0.47
H -3.37 -1.20 -3.69
C -1.63 -0.59 -2.49
H 2.55 -0.31 3.75
N -2.07 1.04 -0.71
O -3.23 1.15 -2.68
C 1.95 0.59 3.84
O -2.26 2.42 1.08
H -4.04 3.72 -0.02
H -0.33 -1.01 -4.23
C -2.66 2.15 -0.03
H -2.15 -2.54 -3.39
O 0.02 -0.72 3.04
C 0.76 0.50 2.95
C -1.10 0.41 0.02
C -2.39 0.59 -2.01
C -1.28 -0.58 -3.96

Structure: CC(=O)N(C#C[C@]1(N(C)C(C)C)O[C@]1(C)O)C(=O)C1CC1

18
C4H10N2OSi
H -0.20 -1.22 1.46
N -0.40 0.53 -0.28
H -0.26 0.97 -1.18
H -1.68 -2.19 1.00
Si 1.59 -1.55 -0.95
C -0.73 1.39 0.75
H 2.19 -2.85 -1.31
H 2.26 -1.02 0.26
O -1.36 1.05 1.72
H -0.72 -2.57 -1.29
N -1.15 -0.68 -0.41
C -0.23 -1.83 -0.66
H 0.43 3.02 1.46
H -0.99 3.49 0.54
C -0.16 2.78 0.58
H 1.79 -0.61 -2.07
H 0.46 2.89 -0.31
C -0.84 -1.60 0.68

Structure: CC(=O)N[N@]1C[C@@H]1[SiH3]

20
C6H9N3O2
H 1.72 -2.24 -2.70
C -0.49 1.22 3.78
C -0.35 -0.52 -0.44
H 0.29 2.13 1.55
H -0.69 -2.19 -2.62
H -1.37 0.95 4.37
C -0.10 -1.33 -2.92
O 0.54 0.81 -1.98
H -0.80 -1.34 0.07
C -0.55 0.49 2.47
C 0.05 0.73 0.10
O -0.98 -0.64 2.36
N 1.19 -1.78 -3.43
H -0.63 -0.83 -3.73
H 1.74 -0.99 -3.74
H 0.39 0.89 4.33
N -0.05 1.20 1.40
N 0.58 1.53 -0.79
H -0.45 2.30 3.67
C -0.01 -0.40 -1.75

Structure: CC(=O)Nc1cc(CN)on1

20
C7H9FO2S
C 0.49 -0.99 -0.33
H 0.31 1.57 0.66
H -1.48 -1.30 -1.12
C -1.31 0.74 -0.56
H -1.40 -1.04 0.61
H 0.91 -1.30 1.76
C -0.77 1.63 0.55
F -1.08 2.94 0.17
C -0.98 -0.73 -0.34
H -2.96 1.74 -0.82
C 2.88 -1.25 -0.93
H -2.28 1.19 1.60
S 1.43 -0.94 -1.77
O -2.73 0.84 -0.56
C 2.66 -1.39 0.41
H -0.90 1.08 -1.51
H 3.45 -1.60 1.12
O -1.35 1.36 1.76
C 1.29 -1.24 0.76
H 3.81 -1.32 -1.46

Structure: O[C@H](F)[C@H](O)Cc1cccs1